Bond lengths and angles, computed (isolated molecules, atoms numbered as in the SMILES, hydrogens last):

Clc1nnsc1Cl:

bond: length (Å)
Cl1-C2: 1.698
C2:N3: 1.359
N3:N4: 1.289
N4:S5: 1.682
S5:C6: 1.693
C6-Cl7: 1.693
C6:C2: 1.372

angle: value (degrees)
Cl1-C2-N3: 120.3
Cl1-C2-C6: 125.2
N3-C2-C6: 114.4
C2-N3-N4: 113.4
N3-N4-S5: 112.1
N4-S5-C6: 92.6
S5-C6-Cl7: 125.2
S5-C6-C2: 107.5
Cl7-C6-C2: 127.3

CN(C)CC[C@@H](Br)c1ccc(C#N)cc1:

bond: length (Å)
C1-N2: 1.452
N2-C3: 1.453
N2-C4: 1.456
C4-C5: 1.525
C5-C6: 1.522
C6-Br7: 1.964
C6-C8: 1.500
C8:C9: 1.393
C9:C10: 1.389
C10:C11: 1.394
C11-C12: 1.434
C12#N13: 1.158
C11:C14: 1.398
C14:C15: 1.385
C15:C8: 1.396

angle: value (degrees)
C1-N2-C3: 110.1
C1-N2-C4: 109.9
C3-N2-C4: 111.5
N2-C4-C5: 112.9
C4-C5-C6: 111.2
C5-C6-Br7: 108.7
C5-C6-C8: 113.3
Br7-C6-C8: 110.3
C6-C8-C9: 119.3
C6-C8-C15: 121.3
C9-C8-C15: 119.3
C8-C9-C10: 120.6
C9-C10-C11: 119.6
C10-C11-C12: 120.0

O=C(O)/C=N\Cc1ccc([N+](=O)[O-])cc1:

bond: length (Å)
O1=C2: 1.203
C2-O3: 1.344
C2-C4: 1.500
C4=N5: 1.268
N5-C6: 1.453
C6-C7: 1.509
C7:C8: 1.397
C8:C9: 1.386
C9:C10: 1.387
C10-N11: 1.467
N11=O12: 1.222
N11-O13: 1.223
C10:C14: 1.384
C14:C15: 1.390
C15:C7: 1.392

angle: value (degrees)
O1-C2-O3: 123.7
O1-C2-C4: 126.2
O3-C2-C4: 110.1
C2-C4-N5: 126.5
C4-N5-C6: 121.6
N5-C6-C7: 111.7
C6-C7-C8: 118.3
C6-C7-C15: 122.4
C8-C7-C15: 119.3
C7-C8-C9: 121.0
C8-C9-C10: 118.3
C9-C10-N11: 118.9
C9-C10-C14: 122.1
N11-C10-C14: 119.0

O=C(/C=C/[N+](=O)[O-])OCOc1ccccc1:

bond: length (Å)
O1=C2: 1.201
C2-C3: 1.484
C3=C4: 1.327
C4-N5: 1.457
N5=O6: 1.224
N5-O7: 1.221
C2-O8: 1.349
O8-C9: 1.432
C9-O10: 1.383
O10-C11: 1.377
C11:C12: 1.392
C12:C13: 1.386
C13:C14: 1.393
C14:C15: 1.387
C15:C16: 1.394
C16:C11: 1.390

angle: value (degrees)
O1-C2-C3: 125.0
O1-C2-O8: 125.0
C3-C2-O8: 110.0
C2-C3-C4: 118.8
C3-C4-N5: 120.5
C4-N5-O6: 115.5
C4-N5-O7: 118.8
O6-N5-O7: 125.6
C2-O8-C9: 115.3
O8-C9-O10: 111.6
C9-O10-C11: 117.7
O10-C11-C12: 115.2
O10-C11-C16: 124.1
C12-C11-C16: 120.7

N=C(Cl)CN:

bond: length (Å)
N1=C2: 1.254
C2-Cl3: 1.768
C2-C4: 1.509
C4-N5: 1.443

angle: value (degrees)
N1-C2-Cl3: 123.5
N1-C2-C4: 124.3
Cl3-C2-C4: 112.2
C2-C4-N5: 115.4

C=CO[C@@H](F)/C=C/C(N)=O:

bond: length (Å)
C1=C2: 1.330
C2-O3: 1.370
O3-C4: 1.383
C4-F5: 1.384
C4-C6: 1.487
C6=C7: 1.330
C7-C8: 1.491
C8-N9: 1.360
C8=O10: 1.215

angle: value (degrees)
C1-C2-O3: 127.3
C2-O3-C4: 116.9
O3-C4-F5: 109.6
O3-C4-C6: 108.2
F5-C4-C6: 108.7
C4-C6-C7: 122.5
C6-C7-C8: 120.2
C7-C8-N9: 114.4
C7-C8-O10: 122.9
N9-C8-O10: 122.7